## Reaction thermochemistry, computed (isolated molecules, 298.15 K, ±2 kJ/mol)

reaction	type	heat of reaction (kJ/mol)	Gibbs energy of reaction (kJ/mol)
O=CC(S)CCF + ClCl -> O=CC(S)CC(F)Cl + Cl	chlorination of a saturated carbon	-129	-125
O=CC(S)CCF + C#N -> N#CC(O)C(S)CCF	addition of hydrogen cyanide to the carbonyl group	-56	-8
O=CC(S)CCF + OO -> O=C(O)C(S)CCF + O	oxidation of the C(=O)-H group with hydrogen peroxide	-363	-358
O=CC(S)CCF + NO -> ON=CC(S)CCF + O	oxime formation	-50	-44
O=CC(S)CCF + ClCl -> O=CC(S)(Cl)CCF + Cl	chlorination of a saturated carbon	-110	-106
O=CC(S)CCF + CO -> COC(O)C(S)CCF	addition of methanol to the carbonyl group	-55	-1
O=CC(S)CCF + O -> OC(O)C(S)CCF	hydration of the carbonyl group	-33	15
O=CC(S)CCF + [H][H] -> OCC(S)CCF	hydrogenation of the C=O bond	-74	-37
C=CC(=O)OCCC + ClCl -> C=CC(=O)OC(Cl)CC + Cl	chlorination of a saturated carbon	-126	-123
C=CC(=O)OCCC + O -> CCCOC(=O)C(C)O	addition of water to the C=C bond	-51	-4
C=CC(=O)OCCC + Br -> CCCOC(=O)CCBr	addition of hydrogen bromide to the C=C bond	-68	-22
C=CC(=O)OCCC + BrBr -> CCCOC(=O)C(Br)CBr	addition of bromine to the C=C bond	-106	-57
C=CC(=O)OCCC + O -> C=CC(=O)O + CCCO	hydrolysis of the C(=O)-O bond	21	15
C=CC(=O)OCCC + C=CC=C -> CCCOC(=O)C1CC=CCC1	Diels-Alder reaction with 1,3-butadiene	-164	-103
C=CC(=O)OCCC + [H][H] -> CCCOC(=O)CC	hydrogenation of the C=C bond	-128	-93
C=CC(=O)OCCC + ClCl -> C=CC(=O)OCCCCl + Cl	chlorination of a saturated carbon	-121	-117
CC(C)CN=C=N + ClCl -> CC(CCl)CN=C=N + Cl	chlorination of a saturated carbon	-118	-116
CC(C)CN=C=N + C -> CC + CCCN=C=N	exchange of groups with methane	19	15
CC(C)CN=C=N + ClCl -> CC(C)(Cl)CN=C=N + Cl	chlorination of a saturated carbon	-140	-135
CC(C)CN=C=N + C -> CC(C)C + CN=C=N	exchange of groups with methane	21	14
C=COC(=O)CS(C)=O + O -> C=CO + CS(=O)CC(=O)O	hydrolysis of the C(=O)-O bond	-12	-12
C=COC(=O)CS(C)=O + ClCl -> C=COC(=O)CS(=O)CCl + Cl	chlorination of a saturated carbon	-103	-99
C=COC(=O)CS(C)=O + O -> CS(=O)CC(=O)OCCO	addition of water to the C=C bond	-59	-5
C=COC(=O)CS(C)=O + Cl -> CC(Cl)OC(=O)CS(C)=O	addition of hydrogen chloride to the C=C bond	-72	-24
C=COC(=O)CS(C)=O + [H][H] -> CCOC(=O)CS(C)=O	hydrogenation of the C=C bond	-133	-95
C=COC(=O)CS(C)=O + O -> CC(O)OC(=O)CS(C)=O	addition of water to the C=C bond	-90	-39
C=COC(=O)CS(C)=O + Br -> CC(Br)OC(=O)CS(C)=O	addition of hydrogen bromide to the C=C bond	-80	-33
C=COC(=O)CS(C)=O + Cl -> CS(=O)CC(=O)OCCCl	addition of hydrogen chloride to the C=C bond	-64	-17